# Proton affinities (computed, gas phase, 298.15 K, from a machine-learned potential, ±0.02 eV)

## COCC(=O)CC(C)=O

{"ion_formed": "COCC(=O)CC(C)=[OH+]", "atom": "O", "proton_affinity_ev": 9.041}
{"ion_formed": "C[OH+]CC(=O)CC(C)=O", "atom": "O", "proton_affinity_ev": 8.877}

## CCC1COCOC1

{"ion_formed": "CCC1COC[OH+]C1", "atom": "O", "proton_affinity_ev": 8.474}

## C=CN1CC1CCO

{"ion_formed": "C=C[NH+]1CC1CCO", "atom": "N", "proton_affinity_ev": 9.900}